One bond to hydrogen stretched or pressed, computed positions (Å) and forces (kJ/mol/Å, ±0.9). Atoms in the order of the SMILES, hydrogens last

molecule                                  bond     relaxed length (Å)  length (Å)  force on H, away from its neighbour (kJ/mol/Å)  energy above the relaxed shape (kJ/mol)
CS(=O)(=O)C[C@H](O)[C@@H](O)Cc1ccccc1     C1–H19   1.086               1.194       -261.6                                          15.6
CC(=O)NC=C=CCP(C)C                        C11–H23  1.091               1.418       -418.3                                          93.4
COc1ccc([C@H]2COC(=O)[C@H]2[S@](C)=O)cc1  C7–H23   1.087               1.305       -382.4                                          51.1

## CS(=O)(=O)C[C@H](O)[C@@H](O)Cc1ccccc1

atom x y z Fx Fy Fz
C1 -0.720 -2.532 2.091 -122.8 164.4 -117.1
S2 0.499 -3.226 1.017 -7.4 11.9 -10.7
O3 1.284 -4.149 1.776 1.5 -2.7 4.7
O4 -0.180 -3.678 -0.173 1.2 -1.9 0.5
C5 1.521 -1.852 0.555 0.4 -1.5 1.1
C6 0.824 -0.883 -0.394 1.1 1.7 1.9
O7 0.600 -1.464 -1.661 0.2 0.3 -2.8
C8 1.698 0.344 -0.636 0.0 -0.6 1.0
O9 2.923 -0.043 -1.225 -0.5 -0.7 -1.4
C10 0.982 1.391 -1.493 0.4 -0.4 -1.0
C11 -0.275 1.901 -0.845 0.6 1.8 0.0
C12 -0.213 2.857 0.169 4.9 -0.9 -1.1
C13 -1.366 3.293 0.811 -2.3 0.2 0.2
C14 -2.605 2.775 0.444 1.3 -1.2 -0.2
C15 -2.680 1.824 -0.567 -3.3 1.3 1.2
C16 -1.523 1.391 -1.206 1.2 -2.0 -1.1
H17 -0.230 -2.131 2.973 -3.0 7.1 -1.6
H18 -1.367 -3.364 2.363 -6.2 5.0 -3.4
H19 -1.346 -1.695 1.513 136.3 -183.4 127.4
H20 1.838 -1.365 1.477 -0.3 0.2 -0.1
H21 2.395 -2.299 0.079 -1.2 1.1 0.7
H22 -0.120 -0.546 0.049 0.8 -0.6 -0.6
H23 0.193 -2.329 -1.517 -0.5 -1.0 0.6
H24 1.949 0.786 0.330 0.1 0.2 0.4
H25 2.696 -0.573 -1.996 0.5 0.3 0.4
H26 1.687 2.207 -1.657 -0.6 0.1 0.0
H27 0.754 0.946 -2.462 -0.1 0.2 0.7
H28 0.749 3.270 0.451 -2.6 -0.9 -0.5
H29 -1.300 4.038 1.590 -0.1 0.6 0.6
H30 -3.503 3.115 0.940 -0.6 0.4 -0.1
H31 -3.640 1.422 -0.862 1.2 0.4 0.1
H32 -1.581 0.646 -1.990 -0.2 0.6 0.5

## CC(=O)NC=C=CCP(C)C

atom x y z Fx Fy Fz
C1 2.712 -2.524 -2.468 -0.8 -1.0 3.5
C2 2.774 -1.059 -2.119 -3.9 -0.6 0.5
O3 3.802 -0.414 -2.179 1.5 1.1 0.0
N4 1.588 -0.509 -1.710 1.3 -1.8 -1.6
C5 1.491 0.835 -1.318 -5.2 0.0 2.0
C6 0.378 1.385 -0.896 3.5 -0.8 -0.9
C7 -0.717 1.938 -0.437 -0.8 0.2 -2.0
C8 -1.118 1.919 1.009 -3.0 1.0 -7.4
P9 -2.551 0.774 1.288 30.1 -6.5 29.7
C10 -1.677 -0.827 1.069 -7.1 -1.1 -9.4
C11 -2.581 0.837 3.123 315.1 -65.8 111.8
H12 3.217 -3.086 -1.684 -0.8 0.9 -1.2
H13 3.254 -2.682 -3.395 0.9 -0.2 -2.4
H14 1.695 -2.897 -2.571 1.1 0.4 0.0
H15 0.764 -1.081 -1.678 1.4 0.9 0.3
H16 2.422 1.375 -1.400 1.6 1.2 0.1
H17 -1.405 2.408 -1.133 0.2 0.3 -0.6
H18 -0.276 1.615 1.634 -3.1 -2.6 2.7
H19 -1.440 2.915 1.319 0.3 0.6 1.2
H20 -1.467 -0.983 0.011 -0.8 -0.4 0.5
H21 -0.740 -0.859 1.628 0.3 4.4 3.8
H22 -2.323 -1.637 1.406 0.1 0.8 -0.1
H23 -1.304 0.573 3.681 -379.7 78.9 -157.0
H24 -3.291 0.102 3.499 23.2 -10.0 13.8
H25 -2.915 1.821 3.449 25.0 0.0 13.0

## COc1ccc([C@H]2COC(=O)[C@H]2[S@](C)=O)cc1

atom x y z Fx Fy Fz
C1 4.929 0.004 0.499 1.9 1.7 -1.2
O2 3.941 1.008 0.623 -0.2 -0.9 0.9
C3 2.650 0.594 0.691 0.2 0.8 -0.8
C4 1.694 1.604 0.806 0.1 1.3 -0.3
C5 0.350 1.285 0.882 -5.3 0.5 1.5
C6 -0.076 -0.048 0.848 -6.3 -19.9 5.0
C7 -1.539 -0.431 0.896 -27.4 -306.8 117.1
C8 -2.395 0.541 1.708 -3.4 -14.8 11.5
O9 -2.783 1.585 0.791 2.4 -0.5 -2.1
C10 -2.704 1.141 -0.481 1.5 0.3 5.7
O11 -2.970 1.830 -1.423 -0.6 1.2 -3.7
C12 -2.250 -0.308 -0.462 0.9 -18.0 4.3
S13 -1.212 -0.834 -1.856 3.5 -4.5 1.4
C14 -2.493 -0.752 -3.104 -2.0 1.0 1.2
O15 -0.965 -2.275 -1.598 -0.4 3.7 -2.4
C16 0.887 -1.042 0.730 8.2 1.0 -1.8
C17 2.245 -0.736 0.653 -4.0 1.3 -0.7
H18 4.912 -0.674 1.354 0.3 -0.2 0.2
H19 5.881 0.524 0.468 -1.4 -1.1 0.2
H20 4.796 -0.568 -0.421 -0.4 -0.1 0.8
H21 2.025 2.633 0.834 -0.6 -1.2 -0.1
H22 -0.370 2.089 0.967 1.2 0.0 -0.2
H23 -1.649 -1.647 1.357 31.9 356.5 -134.7
H24 -1.855 1.011 2.524 0.4 -0.7 -0.8
H25 -3.299 0.066 2.087 0.3 1.2 -0.4
H26 -3.135 -0.950 -0.489 -1.0 1.2 -0.3
H27 -2.841 0.276 -3.187 -0.3 -0.1 -0.1
H28 -3.297 -1.429 -2.821 -0.3 -0.2 -0.1
H29 -2.035 -1.085 -4.032 1.1 -0.6 -1.2
H30 0.579 -2.077 0.671 -1.5 -0.3 1.3
H31 2.960 -1.537 0.559 1.3 -2.0 0.2